Effects of one substituent (computed, gas phase, 298.15 K, ±0.5 kcal/mol)

**Bond dissociation enthalpy**

{"substituent": "ethynyl", "molecule": "C#CCOCNC(C)=O", "product": "C#C[CH2] + CC(=O)NC[O]", "bond_dissociation_enthalpy_kcal_per_mol": 72.1}
{"substituent": "4-pyridyl", "molecule": "CC(=O)NCOCc1ccncc1", "product": "CC(=O)NC[O] + [CH2]c1ccncc1", "bond_dissociation_enthalpy_kcal_per_mol": 76.3}
{"substituent": "cyano", "molecule": "CC(=O)NCOCC#N", "product": "CC(=O)NC[O] + [CH2]C#N", "bond_dissociation_enthalpy_kcal_per_mol": 77.6}
{"substituent": "methylthio", "molecule": "CSCOCNC(C)=O", "product": "[CH2]SC + CC(=O)NC[O]", "bond_dissociation_enthalpy_kcal_per_mol": 79.7}
{"substituent": "acetyl", "molecule": "CC(=O)COCNC(C)=O", "product": "[CH2]C(C)=O + CC(=O)NC[O]", "bond_dissociation_enthalpy_kcal_per_mol": 80.1}
{"substituent": "methoxycarbonyl", "molecule": "COC(=O)COCNC(C)=O", "product": "[CH2]C(=O)OC + CC(=O)NC[O]", "bond_dissociation_enthalpy_kcal_per_mol": 80.1}
{"substituent": "carboxy", "molecule": "CC(=O)NCOCC(=O)O", "product": "CC(=O)NC[O] + [CH2]C(=O)O", "bond_dissociation_enthalpy_kcal_per_mol": 81.8}
{"substituent": "H", "molecule": "COCNC(C)=O", "product": "[CH3] + CC(=O)NC[O]", "bond_dissociation_enthalpy_kcal_per_mol": 84.4}
{"substituent": "amino", "molecule": "CC(=O)NCOCN", "product": "CC(=O)NC[O] + [CH2]N", "bond_dissociation_enthalpy_kcal_per_mol": 85.3}
{"substituent": "ethyl", "molecule": "CCCOCNC(C)=O", "product": "[CH2]CC + CC(=O)NC[O]", "bond_dissociation_enthalpy_kcal_per_mol": 85.3}
{"substituent": "acetamido", "molecule": "CC(=O)NCOCNC(C)=O", "product": "[CH2]NC(C)=O + CC(=O)NC[O]", "bond_dissociation_enthalpy_kcal_per_mol": 86.0}
{"substituent": "chloro", "molecule": "CC(=O)NCOCCl", "product": "CC(=O)NC[O] + [CH2]Cl", "bond_dissociation_enthalpy_kcal_per_mol": 86.6}
{"substituent": "bromo", "molecule": "CC(=O)NCOCBr", "product": "CC(=O)NC[O] + [CH2]Br", "bond_dissociation_enthalpy_kcal_per_mol": 87.5}
{"substituent": "tert-butyl", "molecule": "CC(=O)NCOCC(C)(C)C", "product": "CC(=O)NC[O] + [CH2]C(C)(C)C", "bond_dissociation_enthalpy_kcal_per_mol": 87.9}
{"substituent": "hydroxymethyl", "molecule": "CC(=O)NCOCCO", "product": "CC(=O)NC[O] + [CH2]CO", "bond_dissociation_enthalpy_kcal_per_mol": 88.2}
{"substituent": "nitro", "molecule": "CC(=O)NCOC[N+](=O)[O-]", "product": "CC(=O)NC[O] + [CH2][N+](=O)[O-]", "bond_dissociation_enthalpy_kcal_per_mol": 88.4}
{"substituent": "benzyl", "molecule": "CC(=O)NCOCCc1ccccc1", "product": "CC(=O)NC[O] + [CH2]Cc1ccccc1", "bond_dissociation_enthalpy_kcal_per_mol": 89.1}
{"substituent": "methoxy", "molecule": "COCOCNC(C)=O", "product": "[CH2]OC + CC(=O)NC[O]", "bond_dissociation_enthalpy_kcal_per_mol": 89.1}
{"substituent": "methylsulfonyl", "molecule": "CC(=O)NCOCS(C)(=O)=O", "product": "CC(=O)NC[O] + [CH2]S(C)(=O)=O", "bond_dissociation_enthalpy_kcal_per_mol": 89.4}
{"substituent": "hydroxy", "molecule": "CC(=O)NCOCO", "product": "CC(=O)NC[O] + [CH2]O", "bond_dissociation_enthalpy_kcal_per_mol": 93.0}

{"substituent": "dimethylamino", "molecule": "CN(C)c1cccc(NCCN)c1", "product": "CN(C)c1[c]c(NCCN)ccc1 + [H]", "bond_dissociation_enthalpy_kcal_per_mol": 111.1}
{"substituent": "tert-butyl", "molecule": "CC(C)(C)c1cccc(NCCN)c1", "product": "CC(C)(C)c1[c]c(NCCN)ccc1 + [H]", "bond_dissociation_enthalpy_kcal_per_mol": 111.2}
{"substituent": "carbamoyl", "molecule": "NCCNc1cccc(C(N)=O)c1", "product": "NCCNc1[c]c(C(N)=O)ccc1 + [H]", "bond_dissociation_enthalpy_kcal_per_mol": 111.7}
{"substituent": "methylthio", "molecule": "CSc1cccc(NCCN)c1", "product": "CSc1[c]c(NCCN)ccc1 + [H]", "bond_dissociation_enthalpy_kcal_per_mol": 111.9}
{"substituent": "acetyl", "molecule": "CC(=O)c1cccc(NCCN)c1", "product": "CC(=O)c1[c]c(NCCN)ccc1 + [H]", "bond_dissociation_enthalpy_kcal_per_mol": 112.0}
{"substituent": "acetamido", "molecule": "CC(=O)Nc1cccc(NCCN)c1", "product": "CC(=O)Nc1[c]c(NCCN)ccc1 + [H]", "bond_dissociation_enthalpy_kcal_per_mol": 112.4}
{"substituent": "ethyl", "molecule": "CCc1cccc(NCCN)c1", "product": "CCc1[c]c(NCCN)ccc1 + [H]", "bond_dissociation_enthalpy_kcal_per_mol": 112.4}
{"substituent": "phenyl", "molecule": "NCCNc1cccc(-c2ccccc2)c1", "product": "NCCNc1[c]c(-c2ccccc2)ccc1 + [H]", "bond_dissociation_enthalpy_kcal_per_mol": 112.4}
{"substituent": "H", "molecule": "NCCNc1ccccc1", "product": "NCCNc1[c]cccc1 + [H]", "bond_dissociation_enthalpy_kcal_per_mol": 112.5}
{"substituent": "methyl", "molecule": "Cc1cccc(NCCN)c1", "product": "Cc1[c]c(NCCN)ccc1 + [H]", "bond_dissociation_enthalpy_kcal_per_mol": 112.5}
{"substituent": "mercapto", "molecule": "NCCNc1cccc(S)c1", "product": "NCCNc1[c]c(S)ccc1 + [H]", "bond_dissociation_enthalpy_kcal_per_mol": 112.9}
{"substituent": "acetoxy", "molecule": "CC(=O)Oc1cccc(NCCN)c1", "product": "CC(=O)Oc1[c]c(NCCN)ccc1 + [H]", "bond_dissociation_enthalpy_kcal_per_mol": 113.0}
{"substituent": "amino", "molecule": "NCCNc1cccc(N)c1", "product": "NCCNc1[c]c(N)ccc1 + [H]", "bond_dissociation_enthalpy_kcal_per_mol": 113.3}
{"substituent": "formyl", "molecule": "NCCNc1cccc(C=O)c1", "product": "NCCNc1[c]c(C=O)ccc1 + [H]", "bond_dissociation_enthalpy_kcal_per_mol": 113.4}
{"substituent": "methoxy", "molecule": "COc1cccc(NCCN)c1", "product": "COc1[c]c(NCCN)ccc1 + [H]", "bond_dissociation_enthalpy_kcal_per_mol": 113.7}
{"substituent": "trifluoromethyl", "molecule": "NCCNc1cccc(C(F)(F)F)c1", "product": "NCCNc1[c]c(C(F)(F)F)ccc1 + [H]", "bond_dissociation_enthalpy_kcal_per_mol": 113.8}
{"substituent": "hydroxy", "molecule": "NCCNc1cccc(O)c1", "product": "NCCNc1[c]c(O)ccc1 + [H]", "bond_dissociation_enthalpy_kcal_per_mol": 113.8}
{"substituent": "cyano", "molecule": "N#Cc1cccc(NCCN)c1", "product": "N#Cc1[c]c(NCCN)ccc1 + [H]", "bond_dissociation_enthalpy_kcal_per_mol": 114.4}
{"substituent": "fluoro", "molecule": "NCCNc1cccc(F)c1", "product": "NCCNc1[c]c(F)ccc1 + [H]", "bond_dissociation_enthalpy_kcal_per_mol": 115.3}
{"substituent": "nitro", "molecule": "NCCNc1cccc([N+](=O)[O-])c1", "product": "NCCNc1[c]c([N+](=O)[O-])ccc1 + [H]", "bond_dissociation_enthalpy_kcal_per_mol": 115.4}

**Proton affinity**

{"substituent": "cyano", "molecule": "N#CCNS(=O)(=O)c1cccc(F)c1", "product": "N#CCNS(=O)(=[OH+])c1cccc(F)c1", "proton_affinity_kcal_per_mol": 186.1}
{"substituent": "chloro", "molecule": "O=S(=O)(NCCl)c1cccc(F)c1", "product": "O=S(=[OH+])(NCCl)c1cccc(F)c1", "proton_affinity_kcal_per_mol": 188.1}
{"substituent": "bromo", "molecule": "O=S(=O)(NCBr)c1cccc(F)c1", "product": "O=S(=[OH+])(NCBr)c1cccc(F)c1", "proton_affinity_kcal_per_mol": 188.2}
{"substituent": "mercapto", "molecule": "O=S(=O)(NCS)c1cccc(F)c1", "product": "O=S(=[OH+])(NCS)c1cccc(F)c1", "proton_affinity_kcal_per_mol": 190.9}
{"substituent": "ethynyl", "molecule": "C#CCNS(=O)(=O)c1cccc(F)c1", "product": "C#CCNS(=O)(=[OH+])c1cccc(F)c1", "proton_affinity_kcal_per_mol": 192.5}
{"substituent": "acetoxy", "molecule": "CC(=O)OCNS(=O)(=O)c1cccc(F)c1", "product": "CC(=O)OCNS(=O)(=[OH+])c1cccc(F)c1", "proton_affinity_kcal_per_mol": 192.5}
{"substituent": "H", "molecule": "CNS(=O)(=O)c1cccc(F)c1", "product": "CNS(=O)(=[OH+])c1cccc(F)c1", "proton_affinity_kcal_per_mol": 194.8}
{"substituent": "vinyl", "molecule": "C=CCNS(=O)(=O)c1cccc(F)c1", "product": "C=CCNS(=O)(=[OH+])c1cccc(F)c1", "proton_affinity_kcal_per_mol": 194.8}
{"substituent": "hydroxy", "molecule": "O=S(=O)(NCO)c1cccc(F)c1", "product": "O=S(=[OH+])(NCO)c1cccc(F)c1", "proton_affinity_kcal_per_mol": 195.0}
{"substituent": "methoxycarbonyl", "molecule": "COC(=O)CNS(=O)(=O)c1cccc(F)c1", "product": "COC(=O)CNS(=O)(=[OH+])c1cccc(F)c1", "proton_affinity_kcal_per_mol": 196.2}
{"substituent": "ethyl", "molecule": "CCCNS(=O)(=O)c1cccc(F)c1", "product": "CCCNS(=O)(=[OH+])c1cccc(F)c1", "proton_affinity_kcal_per_mol": 197.1}
{"substituent": "cyclopropyl", "molecule": "O=S(=O)(NCC1CC1)c1cccc(F)c1", "product": "O=S(=[OH+])(NCC1CC1)c1cccc(F)c1", "proton_affinity_kcal_per_mol": 197.5}
{"substituent": "isopropyl", "molecule": "CC(C)CNS(=O)(=O)c1cccc(F)c1", "product": "CC(C)CNS(=O)(=[OH+])c1cccc(F)c1", "proton_affinity_kcal_per_mol": 197.8}
{"substituent": "tert-butyl", "molecule": "CC(C)(C)CNS(=O)(=O)c1cccc(F)c1", "product": "CC(C)(C)CNS(=O)(=[OH+])c1cccc(F)c1", "proton_affinity_kcal_per_mol": 198.1}
{"substituent": "phenyl", "molecule": "O=S(=O)(NCc1ccccc1)c1cccc(F)c1", "product": "O=S(=[OH+])(NCc1ccccc1)c1cccc(F)c1", "proton_affinity_kcal_per_mol": 199.0}
{"substituent": "methylthio", "molecule": "CSCNS(=O)(=O)c1cccc(F)c1", "product": "CSCNS(=O)(=[OH+])c1cccc(F)c1", "proton_affinity_kcal_per_mol": 199.3}
{"substituent": "carboxy", "molecule": "O=C(O)CNS(=O)(=O)c1cccc(F)c1", "product": "O=C(O)CNS(=O)(=[OH+])c1cccc(F)c1", "proton_affinity_kcal_per_mol": 200.2}
{"substituent": "formyl", "molecule": "O=CCNS(=O)(=O)c1cccc(F)c1", "product": "O=CCNS(=O)(=[OH+])c1cccc(F)c1", "proton_affinity_kcal_per_mol": 200.6}
{"substituent": "methylsulfonyl", "molecule": "CS(=O)(=O)CNS(=O)(=O)c1cccc(F)c1", "product": "CS(=O)(=O)CNS(=O)(=[OH+])c1cccc(F)c1", "proton_affinity_kcal_per_mol": 201.1}
{"substituent": "acetyl", "molecule": "CC(=O)CNS(=O)(=O)c1cccc(F)c1", "product": "CC(=O)CNS(=O)(=[OH+])c1cccc(F)c1", "proton_affinity_kcal_per_mol": 203.5}